Computed bond strengths of C#CCNC(=O)CCO (gas phase, 298.15 K, ±0.5 kcal/mol)

bond: radicals formed | bond dissociation enthalpy (kcal/mol)
C-H: C#C[CH]NC(=O)CCO + [H] (hydrogen atom) | 82.6
C-N: C#C[CH2] + [NH]C(=O)CCO | 83.7
C-C: C#CCNC([CH2])=O + [CH2]O | 86.1
C-C: C#CCN[C]=O + [CH2]CO | 91.2
C-H: C#CCNC(=O)C[CH]O + [H] (hydrogen atom) | 93.9
C-H: C#CCNC(=O)[CH]CO + [H] (hydrogen atom) | 96.2
C-O: C#CCNC(=O)C[CH2] + [OH] (hydroxyl radical) | 97.0
C-N: C#CC[NH] + O=[C]CCO | 98.3
O-H: C#CCNC(=O)CC[O] + [H] (hydrogen atom) | 107.6
N-H: C#CC[N]C(=O)CCO + [H] (hydrogen atom) | 109.4
C-C: [C]#C + [CH2]NC(=O)CCO | 116.4
C-H: [C]#CCNC(=O)CCO + [H] (hydrogen atom) | 133.8